**Calculated conformers (isolated molecules, atoms numbered as in the SMILES, hydrogens last, machine-learned potential, ±0.004 eV)**

CP(C)CSc1cnncn1:

| conformer | shape | relative energy (eV) |
| --- | --- | --- |
| 1 | C1-P2-C4-S5 -52°; P2-C4-S5-C6 -96°; C4-S5-C6-C7 177° | 0.000 |
| 2 | C1-P2-C4-S5 52°; P2-C4-S5-C6 180°; C4-S5-C6-C7 -180° | 0.047 |
| 3 | C1-P2-C4-S5 -56°; P2-C4-S5-C6 162°; C4-S5-C6-C7 180° | 0.050 |
| 4 | C1-P2-C4-S5 79°; P2-C4-S5-C6 -173°; C4-S5-C6-C7 179° | 0.066 |

CP(C)CSc1nc(C(C)(C)C)ccc1OCc1cnco1:

| conformer | shape | relative energy (eV) |
| --- | --- | --- |
| 1 | C1-P2-C4-S5 56°; P2-C4-S5-C6 94°; C4-S5-C6-N7 8°; N7-C8-C9-C10 -178°; C14-C15-O16-C17 -2° | 0.000 |
| 2 | C1-P2-C4-S5 -80°; P2-C4-S5-C6 -78°; C4-S5-C6-N7 -5°; N7-C8-C9-C10 -177°; C14-C15-O16-C17 2° | 0.040 |
| 3 | C1-P2-C4-S5 -54°; P2-C4-S5-C6 177°; C4-S5-C6-N7 -5°; N7-C8-C9-C10 179°; C14-C15-O16-C17 95° | 0.050 |
| 4 | C1-P2-C4-S5 -177°; P2-C4-S5-C6 176°; C4-S5-C6-N7 1°; N7-C8-C9-C10 180°; C14-C15-O16-C17 3° | 0.072 |
| 5 | C1-P2-C4-S5 76°; P2-C4-S5-C6 76°; C4-S5-C6-N7 7°; N7-C8-C9-C10 11°; C14-C15-O16-C17 -4° | 0.085 |

CP(C)CSc1ncnc(Cl)n1:

| conformer | shape | relative energy (eV) |
| --- | --- | --- |
| 1 | C1-P2-C4-S5 52°; P2-C4-S5-C6 180°; C4-S5-C6-N7 -180° | 0.000 |
| 2 | C1-P2-C4-S5 -51°; P2-C4-S5-C6 180°; C4-S5-C6-N7 0° | 0.012 |
| 3 | C1-P2-C4-S5 -178°; P2-C4-S5-C6 177°; C4-S5-C6-N7 -179° | 0.019 |
| 4 | C1-P2-C4-S5 -178°; P2-C4-S5-C6 177°; C4-S5-C6-N7 1° | 0.035 |

CP(C)CSc1nncc(CN)c1N:

| conformer | shape | relative energy (eV) |
| --- | --- | --- |
| 1 | C1-P2-C4-S5 -49°; P2-C4-S5-C6 95°; C4-S5-C6-N7 -1°; C9-C10-C11-N12 128°; C10-C11-N12-H26 178°; hydrogen bond N14-H···N12 2.13 Å | 0.000 |
| 2 | C1-P2-C4-S5 -72°; P2-C4-S5-C6 93°; C4-S5-C6-N7 22°; C9-C10-C11-N12 -127°; C10-C11-N12-H26 -178°; hydrogen bond N14-H···N12 2.13 Å | 0.040 |
| 3 | C1-P2-C4-S5 -80°; P2-C4-S5-C6 172°; C4-S5-C6-N7 8°; C9-C10-C11-N12 -127°; C10-C11-N12-H26 -178°; hydrogen bond N14-H···N12 2.14 Å | 0.076 |
| 4 | C1-P2-C4-S5 79°; P2-C4-S5-C6 -143°; C4-S5-C6-N7 -7°; C9-C10-C11-N12 128°; C10-C11-N12-H26 178°; hydrogen bond N14-H···N12 2.13 Å | 0.090 |

CP(C)C[Si](C)(C)[C@@](F)(OC#N)[C@H](F)C(F)(F)c1nnns1:

| conformer | shape | relative energy (eV) |
| --- | --- | --- |
| 1 | C1-P2-C4-Si5 -89°; P2-C4-Si5-C6 47°; C4-Si5-C8-F9 36°; Si5-C8-O10-C11 62°; Si5-C8-C13-F14 -178° | 0.000 |
| 2 | C1-P2-C4-Si5 -170°; P2-C4-Si5-C6 76°; C4-Si5-C8-F9 166°; Si5-C8-O10-C11 59°; Si5-C8-C13-F14 179° | 0.032 |
| 3 | C1-P2-C4-Si5 86°; P2-C4-Si5-C6 -37°; C4-Si5-C8-F9 76°; Si5-C8-O10-C11 -164°; Si5-C8-C13-F14 52° | 0.039 |
| 4 | C1-P2-C4-Si5 -171°; P2-C4-Si5-C6 -50°; C4-Si5-C8-F9 43°; Si5-C8-O10-C11 43°; Si5-C8-C13-F14 -65° | 0.054 |
| 5 | C1-P2-C4-Si5 -168°; P2-C4-Si5-C6 70°; C4-Si5-C8-F9 43°; Si5-C8-O10-C11 -150°; Si5-C8-C13-F14 -176° | 0.055 |

CP(C)C[Si](C)(C)C1(NCc2cncs2)CCCC1:

| conformer | shape | relative energy (eV) |
| --- | --- | --- |
| 1 | C1-P2-C4-Si5 92°; P2-C4-Si5-C6 177°; C4-Si5-C8-N9 -50°; Si5-C8-N9-C10 -175°; C8-N9-C10-C11 -175° | 0.000 |
| 2 | C1-P2-C4-Si5 -178°; P2-C4-Si5-C6 168°; C4-Si5-C8-N9 29°; Si5-C8-N9-C10 62°; C8-N9-C10-C11 -169° | 0.030 |
| 3 | C1-P2-C4-Si5 -173°; P2-C4-Si5-C6 -56°; C4-Si5-C8-N9 -171°; Si5-C8-N9-C10 -175°; C8-N9-C10-C11 -178° | 0.064 |
| 4 | C1-P2-C4-Si5 -89°; P2-C4-Si5-C6 -72°; C4-Si5-C8-N9 -175°; Si5-C8-N9-C10 -175°; C8-N9-C10-C11 -179° | 0.070 |
| 5 | C1-P2-C4-Si5 171°; P2-C4-Si5-C6 52°; C4-Si5-C8-N9 -163°; Si5-C8-N9-C10 -66°; C8-N9-C10-C11 -97° | 0.090 |